Reaction enthalpies from bond strengths (calculated, gas phase, 298.15 K, bond dissociation enthalpies in kJ/mol, ±2 kJ/mol)

CP(C)C(Cl)CS(C)(=O)=O + water, O -> CP(C)C(O)CS(C)(=O)=O + hydrogen chloride, Cl; broken C-Cl in CP(C)C(Cl)CS(C)(=O)=O 322.0, O-H in water, O 496.4; formed C-O in CP(C)C(O)CS(C)(=O)=O 373.9, Cl-H in hydrogen chloride, Cl 431.1; ΔH 818.4 - 805.0 = 13.4 kJ/mol